Computed positions (Å), relaxed molecules. Atoms in the order of the SMILES, hydrogens last

26
C11H13NS
C 0.694 3.540 1.585
S 0.908 1.760 1.759
C -0.333 1.238 0.645
C -0.467 0.032 0.059
C 0.435 -1.107 0.315
C 1.011 -1.344 1.565
C 1.851 -2.438 1.734
N 2.154 -3.307 0.767
C 1.588 -3.088 -0.422
C 0.732 -2.029 -0.693
C -1.560 -0.214 -0.925
C -2.286 0.893 -1.628
C -1.321 0.037 -2.396
H 0.927 3.862 0.573
H -0.319 3.832 1.850
H 1.391 4.006 2.277
H -1.061 2.006 0.420
H 0.789 -0.711 2.412
H 2.298 -2.629 2.702
H 1.831 -3.798 -1.202
H 0.310 -1.920 -1.681
H -2.153 -1.095 -0.711
H -1.992 1.913 -1.433
H -3.340 0.755 -1.806
H -0.375 0.484 -2.662
H -1.714 -0.675 -3.107

SMILES: CS/C=C(\c1ccncc1)C1CC1

---

9
C2H4O3
C 0.656 0.858 -0.311
O 0.652 -0.540 -0.516
C -0.488 -0.996 0.182
O -1.284 0.145 0.389
O -0.235 1.089 0.753
H 0.320 1.364 -1.217
H 1.635 1.200 0.018
H -1.067 -1.682 -0.431
H -0.189 -1.437 1.133

SMILES: C1OCOO1

---

23
C11H9NO2
C -0.084 4.405 1.268
C 0.498 3.394 0.957
C 1.323 2.261 0.697
O 2.530 2.263 1.319
C 1.009 1.221 -0.099
C -0.257 1.110 -0.834
O -1.155 1.927 -0.773
C -0.399 -0.146 -1.684
C -0.518 -1.361 -0.803
C -1.592 -1.495 0.074
C -1.660 -2.615 0.892
N -0.747 -3.591 0.897
C 0.279 -3.454 0.056
C 0.437 -2.371 -0.802
H -0.643 5.275 1.507
H 2.600 3.062 1.847
H 1.737 0.428 -0.195
H 0.471 -0.245 -2.335
H -1.290 -0.023 -2.297
H -2.360 -0.735 0.123
H -2.488 -2.737 1.577
H 1.013 -4.250 0.067
H 1.293 -2.323 -1.462

SMILES: C#C/C(O)=C\C(=O)Cc1ccncc1

---

34
C14H18O2
C -3.601 -4.625 1.712
O -2.294 -4.114 1.885
C -1.989 -2.970 1.215
C -2.872 -2.280 0.391
C -2.446 -1.114 -0.241
C -1.153 -0.622 -0.083
C -0.743 0.600 -0.779
C 0.518 0.922 -1.101
C 0.889 2.189 -1.751
C 2.045 2.249 -2.721
C 2.175 2.922 -1.391
C 3.156 2.408 -0.367
C 2.771 2.733 1.069
O 1.703 1.939 1.558
C -0.286 -1.324 0.768
C -0.694 -2.481 1.403
H -3.649 -5.528 2.310
H -4.352 -3.915 2.063
H -3.794 -4.870 0.666
H -3.881 -2.629 0.235
H -3.139 -0.582 -0.882
H -1.541 1.279 -1.066
H 1.319 0.230 -0.866
H 0.050 2.832 -1.981
H 1.927 2.854 -3.608
H 2.604 1.335 -2.862
H 2.077 4.001 -1.401
H 4.131 2.860 -0.573
H 3.285 1.329 -0.460
H 3.610 2.528 1.732
H 2.532 3.799 1.154
H 0.966 2.000 0.943
H 0.707 -0.939 0.958
H -0.032 -3.017 2.068

SMILES: COc1ccc(/C=C/[C@@H]2C[C@@H]2CCO)cc1

---

13
C3H3F3N2O2
O 0.554 -3.381 -0.838
N 0.128 -2.245 -0.714
O -0.825 -1.759 -1.303
C 0.873 -1.393 0.269
N 0.652 -0.194 0.526
C -0.378 0.618 -0.080
C -0.272 2.018 0.480
F -0.449 2.042 1.801
F 0.912 2.569 0.217
F -1.213 2.790 -0.072
H 1.656 -1.975 0.736
H -1.372 0.236 0.140
H -0.270 0.673 -1.161

SMILES: O=[N+]([O-])/C=N\CC(F)(F)F

---

15
C6H6Br2S
Br 0.112 -2.587 1.260
C -1.393 -1.396 1.031
Br -3.053 -2.394 1.082
C -1.297 -0.615 -0.272
C -0.123 0.307 -0.305
C 1.086 0.112 -0.915
C 1.994 1.184 -0.702
C 1.460 2.173 0.073
S -0.147 1.809 0.536
H -1.401 -0.753 1.903
H -1.236 -1.321 -1.100
H -2.229 -0.058 -0.382
H 1.315 -0.775 -1.486
H 2.995 1.219 -1.103
H 1.916 3.097 0.384

SMILES: BrC(Br)Cc1cccs1